## Proton affinities (calculated, isolated molecules, 298.15 K, from a machine-learned potential, ±0.02 eV)

### CC(C)COC(=O)C(N)[N+](=O)[O-]

| ion formed | atom | proton affinity (eV) |
| --- | --- | --- |
| CC(C)COC(=O)C([NH3+])[N+](=O)[O-] | N | 8.770 |
| CC(C)COC(=[OH+])C(N)[N+](=O)[O-] | O | 8.463 |

### CC(C)N1CCC(N(C)C)C1

| ion formed | atom | proton affinity (eV) |
| --- | --- | --- |
| CC(C)N1CCC([NH+](C)C)C1 | N | 10.241 |
| CC(C)[NH+]1CCC(N(C)C)C1 | N | 10.237 |

### N#CCC1CCOC1=O

| ion formed | atom | proton affinity (eV) |
| --- | --- | --- |
| N#CCC1CCOC1=[OH+] | O | 8.474 |
| [NH+]#CCC1CCOC1=O | N | 8.317 |
| N#CCC1CC[OH+]C1=O | O | 7.647 |

### COc1ccc2nc([N+](=O)[O-])[nH]c2c1

| ion formed | atom | proton affinity (eV) |
| --- | --- | --- |
| COc1ccc2[nH+]c([N+](=O)[O-])[nH]c2c1 | N | 9.346 |
| C[OH+]c1ccc2nc([N+](=O)[O-])[nH]c2c1 | O | 7.849 |

### CS(=O)(=O)N1CCCC1=O

| ion formed | atom | proton affinity (eV) |
| --- | --- | --- |
| CS(=O)(=O)N1CCCC1=[OH+] | O | 9.052 |
| CS(=O)(=[OH+])N1CCCC1=O | O | 8.331 |

### C=CC1CC(OC(C)=O)CCC1C(=O)O

| ion formed | atom | proton affinity (eV) |
| --- | --- | --- |
| C=CC1CC(OC(C)=O)CCC1C(O)=[OH+] | O | 8.902 |
| C=CC1CC(OC(C)=[OH+])CCC1C(=O)O | O | 8.780 |